# Reaction energies (computed, gas phase, 298.15 K, from a machine-learned potential, ±1.8 kJ/mol)

reaction: type | heat of reaction (kJ/mol) | ΔG (kJ/mol)
methylthioacetylene, C#CSC + chlorine, ClCl -> C#CSCCl + hydrogen chloride, Cl: chlorination of a saturated carbon | -106 | -104
nitroacetylene, C#C[N+](=O)[O-] + hydrogen, [H][H] -> C=C[N+](=O)[O-]: hydrogenation of the C#C bond to C=C | -253 | -216